**Enthalpies of isomers, calculated (gas phase, 298.15 K)**

**C5H10N2O2Si (±0.8 kJ/mol)**

| isomer | relative enthalpy (kJ/mol) |
| --- | --- |
| C=C[C@@H](N/C=C/[SiH3])[N+](=O)[O-] | 0.0 |
| C=C[C@@H](N/C=C\[SiH3])[N+](=O)[O-] | 5.1 |

**C3H4ClNOS (±1.4 kJ/mol)**

| isomer | relative enthalpy (kJ/mol) |
| --- | --- |
| NC(=O)CC(=S)Cl | 0.0 |
| O=C1N[C@@H](S)[C@@H]1Cl | 43.5 |

**C5H11NO3S (±1.9 kJ/mol)**

| isomer | relative enthalpy (kJ/mol) |
| --- | --- |
| CN(C)[C@@H](O)C(=O)OCS | 0.0 |
| CS(=O)(=O)[C@@H](N)C[C@@H]1CO1 | 94.2 |

**C6H11NO4S (±0.9 kJ/mol)**

| isomer | relative enthalpy (kJ/mol) |
| --- | --- |
| CS(=O)(=O)[C@@H]1C[C@H](C(N)=O)CO1 | 0.0 |
| CS(=O)(=O)[C@@H]1C[C@@H](C(N)=O)CO1 | 5.1 |

**C4H7NO5 (±1.9 kJ/mol)**

| isomer | relative enthalpy (kJ/mol) |
| --- | --- |
| O=C(O)COC(=O)NCO | 0.0 |
| O=C(O)C[C@@H](NO)C(=O)O | 131.9 |
| CC(=O)ON(CO)C(=O)O | 154.0 |
| CC(=O)ON[C@@H](O)C(=O)O | 155.7 |
| CC(=O)O[C@@H](O)C[N+](=O)[O-] | 301.7 |
| CC(=O)OCOC[N+](=O)[O-] | 355.6 |
| CC(=O)OCCO[N+](=O)[O-] | 442.0 |
| O=CCOCOC[N+](=O)[O-] | 468.4 |

**C4H8N4 (±1.5 kJ/mol)**

| isomer | relative enthalpy (kJ/mol) |
| --- | --- |
| Cc1nn[nH]c1CN | 0.0 |
| CCCn1ncnn1 | 27.5 |
| CCc1nnnn1C | 28.2 |
| CN(N)c1ccn[nH]1 | 78.5 |